**Reaction energies, calculated (gas phase, 298.15 K, ±3 kJ/mol)**

| reaction | type | heat of reaction (kJ/mol) | Gibbs energy of reaction (kJ/mol) |
| --- | --- | --- | --- |
| CN(C=CC=O)CS(C)=O + C#N (hydrogen cyanide) → CN(C=CC(O)C#N)CS(C)=O | addition of hydrogen cyanide to the carbonyl group | -28.6 | 17.5 |
| CN(C=CC=O)CS(C)=O + CN (methylamine) → CN=CC=CN(C)CS(C)=O + O (water) | imine formation with methylamine | -10.5 | -5.6 |
| CN(C=CC=O)CS(C)=O + C=CC=C (1,3-butadiene) → CN(CS(C)=O)C1CC=CCC1C=O | Diels-Alder reaction with 1,3-butadiene | -117.2 | -54.4 |
| CN(C=CC=O)CS(C)=O + CO (methanol) → COC(O)C=CN(C)CS(C)=O | addition of methanol to the carbonyl group | -15.0 | 36.7 |
| CN(C=CC=O)CS(C)=O + [H][H] (hydrogen) → CN(C=CCO)CS(C)=O | hydrogenation of the C=O bond | -40.8 | -6.1 |
| CN(C=CC=O)CS(C)=O + O (water) → CN(CC(O)C=O)CS(C)=O | addition of water to the C=C bond | -2.9 | 51.2 |
| CN(C=CC=O)CS(C)=O + OO (hydrogen peroxide) → CN(C=CC(=O)O)CS(C)=O + O (water) | oxidation of the C(=O)-H group with hydrogen peroxide | -366.8 | -360.9 |
| CN(C=CC=O)CS(C)=O + C (methane) → C=CN(C)CS(C)=O + CC=O (acetaldehyde) | exchange of groups with methane | 44.8 | 35.1 |
| CCC1CC(=O)N(N)C1 + C (methane) → CC (ethane) + CC1CC(=O)N(N)C1 | exchange of groups with methane | 11.5 | 8.0 |
| CCC1CC(=O)N(N)C1 + ClCl (chlorine) → NN1CC(CCCl)CC1=O + Cl (hydrogen chloride) | chlorination of a saturated carbon | -119.3 | -116.6 |
| CCC1CC(=O)N(N)C1 + ClCl (chlorine) → CCC1CC(=O)N(N)C1Cl + Cl (hydrogen chloride) | chlorination of a saturated carbon | -140.0 | -137.1 |